Distorted molecules: calculated positions (Å) and forces (eV/Å, ±0.009); atoms in the order of the SMILES, hydrogens last

## Cc1ccc(CNC(=O)CCN)cc1

Energy above the relaxed shape: 1.948 eV

30
positions, forces
C -1.282 -2.423 3.725 3.291 -2.340 -1.067
C -0.586 -2.093 2.420 -1.224 1.392 -1.162
C -1.435 -1.738 1.324 2.869 -0.243 -1.034
C -0.954 -1.406 0.046 2.357 -0.734 1.610
C 0.488 -1.396 -0.110 -1.845 1.386 -0.217
C 1.105 -0.920 -1.378 0.980 -2.059 -2.211
N 0.816 0.434 -1.706 5.677 0.750 3.909
C -0.138 0.890 -2.362 -8.026 -1.741 -4.466
O -1.022 0.116 -2.920 2.150 1.526 1.173
C -0.399 2.346 -2.499 0.439 0.252 -0.007
C -0.217 3.112 -1.250 0.327 -0.729 3.602
N 1.268 3.149 -0.839 -4.016 -2.734 4.465
C 1.286 -1.552 0.981 1.027 -1.607 0.975
C 0.776 -1.978 2.219 -2.099 0.657 -1.795
H -2.155 -1.902 3.833 -2.206 1.099 0.333
H -1.407 -3.516 3.714 -0.603 0.304 0.176
H -0.603 -2.261 4.542 0.137 0.387 0.506
H -2.438 -1.876 1.433 -2.737 -0.058 0.432
H -1.550 -1.206 -0.812 -0.581 0.123 -0.364
H 0.706 -1.447 -2.266 0.006 -0.261 0.626
H 2.238 -1.159 -1.416 -1.721 0.844 0.312
H 1.389 1.153 -1.245 -0.257 -0.304 -0.113
H -1.377 2.547 -2.917 -0.094 -0.482 -0.057
H 0.329 2.683 -3.193 0.679 0.679 -1.006
H -0.611 4.108 -1.297 -0.228 0.568 -0.322
H -0.852 2.593 -0.371 1.637 1.000 -1.761
H 1.330 3.565 0.130 -0.100 -0.750 -1.515
H 1.728 3.727 -1.394 2.449 3.236 -3.242
H 2.376 -1.599 0.861 -0.421 0.394 -0.029
H 1.380 -2.222 2.991 2.135 -0.558 2.248

## CC(C)[C@H]1CC[C@@H](N)C1=O

Energy above the relaxed shape: 1.109 eV

25
positions, forces
C 1.790 -0.705 -0.541 0.008 -0.016 0.010
C 1.406 0.754 -0.318 -0.012 0.017 -0.007
C 1.772 1.601 -1.530 -0.011 0.001 -0.004
C -0.078 0.928 0.040 0.418 0.779 -0.064
C -1.092 0.285 -0.925 1.477 1.201 -0.012
C -1.375 -0.932 -0.155 -7.714 -2.886 -3.363
C -1.601 -0.625 1.247 1.043 0.861 1.704
N -1.532 -1.723 2.186 0.005 0.028 -0.101
C -0.385 0.275 1.381 0.149 0.594 0.922
O 0.257 0.404 2.396 0.167 0.013 -0.040
H 1.269 -1.123 -1.404 0.020 0.000 0.003
H 1.559 -1.321 0.329 0.014 0.009 -0.017
H 2.860 -0.786 -0.732 0.005 0.008 -0.007
H 1.965 1.122 0.545 0.001 -0.011 0.004
H 1.551 2.655 -1.359 -0.003 -0.007 0.001
H 2.834 1.510 -1.756 0.012 -0.001 0.002
H 1.220 1.281 -2.416 -0.001 0.002 0.003
H -0.261 2.000 0.150 0.075 0.048 0.073
H -1.938 0.956 -1.078 -0.127 -0.288 0.180
H -0.663 0.084 -1.905 0.010 -0.041 0.012
H -0.845 -1.807 -0.359 1.597 -0.949 0.031
H -2.531 -1.348 -0.601 2.866 0.805 1.019
H -2.463 0.044 1.411 0.023 -0.167 -0.316
H -2.450 -2.059 2.434 -0.032 -0.009 -0.021
H -1.077 -1.400 3.032 0.005 0.009 -0.012

## C=C/C(O)=C/C(=O)Cc1ccc(C(F)(F)F)cc1

Energy above the relaxed shape: 1.019 eV

29
positions, forces
C 3.076 3.030 -2.705 0.052 -0.012 0.015
C 2.476 1.925 -2.253 0.004 0.017 -0.014
C 1.031 1.733 -2.305 0.138 -0.003 0.019
O 0.333 2.734 -2.825 -0.047 -0.018 0.001
C 0.439 0.592 -1.843 0.244 0.646 -0.256
C -0.992 0.429 -1.895 2.074 0.883 -0.205
O -1.740 1.303 -2.352 -0.323 -0.591 0.226
C -1.367 -0.870 -1.328 -7.890 1.104 -0.894
C -1.224 -1.065 0.094 1.604 -0.382 1.234
C -1.677 -0.159 1.055 -0.126 0.104 -0.140
C -1.338 -0.316 2.390 -0.058 -0.077 -0.053
C -0.535 -1.386 2.776 0.032 -0.021 0.034
C -0.210 -1.579 4.226 0.011 0.011 0.011
F 0.927 -2.261 4.400 0.004 -0.004 -0.010
F -0.078 -0.413 4.868 0.005 0.018 0.001
F -1.173 -2.262 4.863 -0.010 -0.010 -0.005
C -0.078 -2.295 1.833 -0.090 -0.120 -0.031
C -0.422 -2.130 0.496 0.034 -0.148 0.558
H 2.500 3.835 -3.134 -0.012 0.018 -0.008
H 4.149 3.140 -2.647 -0.024 0.001 -0.006
H 3.045 1.114 -1.821 -0.005 0.008 -0.007
H -0.616 2.453 -2.784 0.056 0.016 -0.001
H 1.055 -0.185 -1.417 -0.008 0.008 -0.006
H -1.205 -1.691 -1.951 1.114 -1.255 -0.810
H -2.661 -0.801 -1.488 3.133 -0.259 0.348
H -2.295 0.676 0.750 0.035 0.015 -0.008
H -1.687 0.391 3.128 -0.010 0.008 -0.008
H 0.546 -3.122 2.136 0.012 -0.006 0.024
H -0.064 -2.837 -0.240 0.052 0.046 -0.010

## C=CC/C=C/NC(C)=O

Energy above the relaxed shape: 0.320 eV

20
positions, forces
C 2.403 -3.247 -1.036 0.899 -1.466 -1.377
C 2.143 -1.961 -0.895 -0.172 -0.733 0.905
C 1.660 -1.378 0.368 1.423 1.952 1.020
C 0.323 -0.761 0.231 -1.486 -1.574 -0.131
C 0.016 0.507 0.390 -0.032 1.320 -0.002
N -1.252 1.059 0.226 0.111 0.234 0.099
C -1.505 2.404 0.409 -1.649 -1.964 -0.404
C -2.940 2.835 0.274 -0.722 -2.010 0.381
O -0.640 3.144 0.711 2.215 2.252 0.709
H 2.365 -3.979 -0.233 -0.238 0.321 0.024
H 2.762 -3.663 -2.010 -0.371 0.507 0.922
H 2.261 -1.291 -1.687 0.111 0.820 -1.257
H 1.682 -2.114 1.161 -0.090 -0.254 0.172
H 2.390 -0.545 0.688 -0.933 -1.105 -0.376
H -0.523 -1.450 0.019 0.660 0.332 -0.014
H 0.725 1.270 0.634 0.467 0.160 0.109
H -1.994 0.457 -0.013 -0.764 -0.530 -0.250
H -3.374 2.958 1.269 0.193 0.075 -0.046
H -3.554 2.062 -0.233 0.334 0.470 0.173
H -3.019 3.742 -0.246 0.044 1.192 -0.660

## O[C@H]1C=CCC[C@H]1CF

Energy above the relaxed shape: 2.042 eV

20
positions, forces
O -0.823 0.669 -1.774 3.850 4.850 -10.346
C -1.028 0.056 -0.738 -3.344 -7.345 7.973
C -0.771 -1.536 -0.852 -0.178 5.195 0.236
C 0.321 -1.979 -0.319 1.322 -1.236 1.307
C 1.235 -1.307 0.653 0.227 0.695 -0.772
C 1.168 0.211 0.473 -3.284 -1.991 4.755
C -0.343 0.555 0.493 0.820 1.701 1.503
C -0.524 2.110 0.599 -3.664 -3.349 -0.352
F -0.116 2.585 1.759 1.164 0.878 2.075
H -0.012 0.366 -2.251 -0.997 0.541 0.635
H -2.110 0.135 -0.624 -0.406 -0.058 0.954
H -1.316 -2.002 -1.586 -1.267 -1.375 -1.319
H 0.517 -2.989 -0.490 0.623 -1.671 -0.265
H 0.969 -1.623 1.665 0.097 0.199 -0.008
H 2.260 -1.599 0.459 0.197 -0.493 0.081
H 1.533 0.503 -0.398 2.094 1.323 -3.726
H 1.638 0.662 1.344 0.252 0.410 -0.318
H -0.822 0.096 1.389 0.343 0.293 -0.544
H -0.079 2.567 -0.202 1.398 1.351 -1.833
H -1.630 2.286 0.525 0.750 0.083 -0.038

## C=C(C)C[C@H](Cl)OC(C)=O

Energy above the relaxed shape: 0.155 eV

21
positions, forces
C -1.049 -2.235 -1.109 0.003 0.008 0.018
C -0.705 -1.608 0.018 0.014 0.005 -0.010
C -1.717 -1.002 0.943 0.014 0.030 -0.009
C 0.747 -1.478 0.412 -0.004 -0.029 0.046
C 1.391 -0.261 -0.216 0.071 0.078 3.726
Cl 3.124 -0.183 0.235 0.026 -0.007 0.010
O 0.738 0.894 0.257 -0.045 0.055 0.076
C 0.816 1.995 -0.545 0.004 -0.005 0.003
C 0.137 3.157 0.109 0.015 0.031 -0.037
O 1.358 1.996 -1.613 -0.002 -0.030 0.006
H -0.304 -2.685 -1.752 -0.001 0.003 -0.002
H -2.084 -2.317 -1.412 0.002 -0.002 -0.006
H -2.725 -1.110 0.549 -0.011 0.000 0.000
H -1.674 -1.489 1.919 0.000 0.000 0.006
H -1.509 0.056 1.105 -0.007 -0.030 -0.002
H 1.312 -2.348 0.078 -0.007 0.013 0.005
H 0.854 -1.404 1.494 0.002 -0.007 -0.007
H 1.367 -0.280 -1.213 -0.057 -0.085 -3.858
H 0.130 4.000 -0.573 -0.001 -0.014 0.009
H -0.878 2.885 0.388 -0.022 -0.009 0.008
H 0.673 3.419 1.018 0.008 -0.002 0.016